Conformers of CS(=O)(=O)[C@H]1CCCC[C@@H]1F (computed, isolated molecules, atoms numbered as in the SMILES, hydrogens last, ±0.004 eV):

conformer,shape,relative energy (eV)
1,C1-S2-C5-C6 169°; S2 on C5 equatorial; F11 on C10 equatorial,0.000
2,C1-S2-C5-C6 64°; S2 on C5 axial; F11 on C10 axial,0.117
3,C1-S2-C5-C6 -87°; S2 on C5 equatorial; F11 on C10 equatorial,0.177
4,C1-S2-C5-C6 178°,0.214
5,C1-S2-C5-C6 -52°; S2 on C5 axial; F11 on C10 axial,0.224